Computed reaction enthalpies from bond strengths (isolated molecules, 298.15 K, bond dissociation enthalpies in kcal/mol, ±0.5 kcal/mol)

COC(=O)c1cnccc1C + O -> COO + Cc1ccncc1C=O: ΔH 83.4 kcal/mol
  broken: O-C in COC(=O)c1cnccc1C 99.3, O-H in O 118.6
  formed: O-O in COO 44.1, C-H in Cc1ccncc1C=O 90.4